Electron affinities of radicals, computed (gas phase, 298.15 K, machine-learned potential, ±2 kJ/mol)

{"radical": "N#Cc1nc(C[O])cs1", "anion": "N#Cc1nc(C[O-])cs1", "electron_affinity_kj_per_mol": 257}